## Electron affinities of radicals (computed, gas phase, 298.15 K, ±0.6 kcal/mol)

radical                                  anion                                     electron affinity (kcal/mol)
[O]C(=O)c1n[nH]cc1C=C(C=NO)Sc1cccc(S)c1  O=C([O-])c1n[nH]cc1C=C(C=NO)Sc1cccc(S)c1  95.9
O=C(O)C1=N[N]C=C1C=C(C=NO)Sc1cccc(S)c1   O=C(O)c1n[n-]cc1C=C(C=NO)Sc1cccc(S)c1     89.5
[O]N=CC(=Cc1c[nH]nc1C(=O)O)Sc1cccc(S)c1  O=C(O)c1n[nH]cc1C=C(C=N[O-])Sc1cccc(S)c1  53.8
O=C(O)c1n[nH]cc1C=C(C=NO)Sc1cccc([S])c1  O=C(O)c1n[nH]cc1C=C(C=NO)Sc1cccc([S-])c1  71.7
[O]C(=O)c1nc(O)n[nH]1                    O=C([O-])c1nc(O)n[nH]1                    99.8
[O]c1n[nH]c(C(=O)O)n1                    O=C(O)c1nc([O-])n[nH]1                    73.3
O=C(O)C1=NC(O)=N[N]1                     O=C(O)c1nc(O)n[n-]1                       91.5
[O]C(=O)c1nc(S(=O)(=O)c2nnc[nH]2)n[nH]1  O=C([O-])c1nc(S(=O)(=O)c2nnc[nH]2)n[nH]1  117.9
O=C(O)c1nc(S(=O)(=O)C2=NN=C[N]2)n[nH]1   O=C(O)c1nc(S(=O)(=O)c2nnc[n-]2)n[nH]1     106.4
O=C(O)C1=NC(S(=O)(=O)c2nnc[nH]2)=N[N]1   O=C(O)c1nc(S(=O)(=O)c2nnc[nH]2)n[n-]1     127.5
[O]C(=O)c1nc[nH]c1CCCC1CCCCN1            O=C([O-])c1nc[nH]c1CCCC1CCCCN1            79.5
O=C(O)C1=C(CCCC2CCCCN2)[N]C=N1           O=C(O)c1nc[n-]c1CCCC1CCCCN1               82.4
[O]c1onc2nc(C(=O)O)ncc12                 O=C(O)c1ncc2c([O-])onc2n1                 93.2
[O]C(=O)c1ncn[nH]1                       O=C([O-])c1ncn[nH]1                       97.9
O=C(O)C1=NC=N[N]1                        O=C(O)c1ncn[n-]1                          100.2